**Computed geometry (isolated molecules, Å, at the energy minimum)**

27
C8H9Br2N7S
H -1.46 -0.75 2.13
C -0.39 -0.92 2.21
H -0.22 -1.87 2.72
S -3.31 -0.04 -1.91
H 0.32 -2.18 -0.96
C 0.18 1.56 0.83
N 2.73 -0.01 -2.20
H 0.16 1.82 -2.48
H 2.09 2.16 0.11
N -1.70 -0.07 -1.80
Br -1.80 -2.84 0.11
C 0.94 1.14 -2.23
H 1.33 3.21 1.43
Br 1.17 -3.65 0.82
C -1.41 0.29 -0.57
N 0.93 0.34 -1.14
C 1.26 2.35 0.78
C 0.05 -2.25 0.09
N 2.08 -0.36 -1.15
N -2.46 0.60 0.25
H 1.37 -0.91 1.01
H -0.63 1.77 1.51
N -3.59 0.46 -0.36
C 0.30 -0.95 0.86
N 2.04 0.93 -2.90
C -0.00 0.32 -0.01
H 0.04 -0.13 2.83

Structure: C=C[C@](c1nnsn1)([C@@H](C)C(Br)Br)n1cnnn1